Relaxed molecules: calculated positions (Å); atoms in the order of the SMILES, hydrogens last

atom,x (Å),y (Å),z (Å)
C1,-0.55,2.12,3.94
O2,-0.58,0.77,3.46
C3,0.50,0.42,2.74
O4,1.42,1.18,2.51
C5,0.42,-1.01,2.29
C6,1.50,-1.38,1.29
C7,1.31,-0.70,-0.05
O8,0.08,-1.16,-0.59
C9,-0.31,-0.62,-1.78
C10,0.41,0.32,-2.50
C11,-0.09,0.80,-3.70
C12,-1.30,0.35,-4.20
C13,-2.02,-0.60,-3.48
C14,-1.53,-1.08,-2.28
H15,-0.50,2.82,3.11
H16,-1.48,2.25,4.49
H17,0.30,2.27,4.60
H18,0.49,-1.63,3.19
H19,-0.58,-1.18,1.88
H20,2.48,-1.09,1.68
H21,1.50,-2.46,1.14
H22,2.13,-0.96,-0.73
H23,1.29,0.39,0.07
H24,1.36,0.69,-2.13
H25,0.48,1.54,-4.25
H26,-1.69,0.73,-5.14
H27,-2.97,-0.96,-3.85
H28,-2.08,-1.82,-1.70

Bonds of each atom but hydrogen, with their lengths:
C1: O2 1.43, H15 1.09, H16 1.09, H17 1.09
O2: C1 1.43, C3 1.34
C3: O2 1.34, O4 1.22, C5 1.50
O4: C3 1.22
C5: C3 1.50, C6 1.52, H18 1.10, H19 1.09
C6: C5 1.52, C7 1.51, H20 1.09, H21 1.09
C7: C6 1.51, O8 1.42, H22 1.10, H23 1.10
O8: C7 1.42, C9 1.36
C9: O8 1.36, C10 1.39, C14 1.40
C10: C9 1.39, C11 1.39, H24 1.08
C11: C10 1.39, C12 1.38, H25 1.08
C12: C11 1.38, C13 1.39, H26 1.09
C13: C12 1.39, C14 1.38, H27 1.08
C14: C9 1.40, C13 1.38, H28 1.09

Double bond: C3=O4
Aromatic bonds: C9:C10, C9:C14, C10:C11, C11:C12, C12:C13, C13:C14

SMILES: COC(=O)CCCOc1ccccc1

---

atom,x (Å),y (Å),z (Å)
O1,-4.29,3.91,2.19
N2,-3.10,3.76,2.45
O3,-2.47,4.43,3.26
C4,-2.38,2.69,1.75
C5,-1.03,2.51,2.02
C6,-0.35,1.50,1.35
C7,-1.02,0.67,0.43
C8,-0.34,-0.41,-0.28
C9,0.95,-0.77,-0.16
C10,1.51,-1.88,-0.91
N11,2.73,-2.20,-0.77
C12,3.22,-3.29,-1.53
C13,3.54,-3.13,-2.95
O14,2.39,-3.89,-2.53
C15,-2.38,0.89,0.19
C16,-3.07,1.90,0.84
H17,-0.54,3.15,2.73
H18,0.70,1.35,1.56
H19,-0.96,-0.98,-0.97
H20,1.63,-0.25,0.51
H21,0.85,-2.42,-1.58
H22,3.79,-3.99,-0.94
H23,4.33,-3.71,-3.40
H24,3.31,-2.18,-3.42
H25,-2.90,0.26,-0.52
H26,-4.12,2.08,0.67

Bonds of each atom but hydrogen, with their lengths:
O1: N2 1.23
N2: O1 1.23, O3 1.23, C4 1.47
O3: N2 1.23
C4: N2 1.47, C5 1.39, C16 1.39
C5: C4 1.39, C6 1.39, H17 1.07
C6: C5 1.39, C7 1.41, H18 1.08
C7: C6 1.41, C8 1.46, C15 1.40
C8: C7 1.46, C9 1.34, H19 1.09
C9: C8 1.34, C10 1.45, H20 1.09
C10: C9 1.45, N11 1.27, H21 1.08
N11: C10 1.27, C12 1.42
C12: N11 1.42, C13 1.46, O14 1.43, H22 1.08
C13: C12 1.46, O14 1.44, H23 1.08, H24 1.08
O14: C12 1.43, C13 1.44
C15: C7 1.40, C16 1.39, H25 1.08
C16: C4 1.39, C15 1.39, H26 1.08

Double bonds: O1=N2, C8=C9, C10=N11
Aromatic bonds: C4:C5, C4:C16, C5:C6, C6:C7, C7:C15, C15:C16

C8=C9 E: C7 and C10 on opposite sides
C10=N11 E: C9 and C12 on opposite sides

SMILES: O=[N+]([O-])c1ccc(/C=C/C=N/[C@@H]2CO2)cc1

---

atom,x (Å),y (Å),z (Å)
F1,2.75,0.74,2.04
C2,1.67,1.21,1.41
C3,0.88,0.42,0.68
C4,-0.29,0.95,0.00
C5,-1.15,0.22,-0.73
Si6,-1.04,-1.61,-1.06
H7,1.52,2.27,1.57
H8,1.14,-0.62,0.59
H9,-0.46,2.01,0.12
H10,-1.99,0.75,-1.17
H11,-1.85,-1.94,-2.24
H12,-1.54,-2.39,0.09
H13,0.36,-2.02,-1.30

Bonds of each atom but hydrogen, with their lengths:
F1: C2 1.34
C2: F1 1.34, C3 1.33, H7 1.08
C3: C2 1.33, C4 1.45, H8 1.08
C4: C3 1.45, C5 1.34, H9 1.08
C5: C4 1.34, Si6 1.86, H10 1.09
Si6: C5 1.86, H11 1.47, H12 1.48, H13 1.48

Double bonds: C2=C3, C4=C5

C2=C3 E: F1 and C4 on opposite sides
C4=C5 Z: C3 and Si6 on the same side

SMILES: F/C=C/C=C\[SiH3]

---

atom,x (Å),y (Å),z (Å)
O1,1.41,0.14,-2.65
N2,1.01,0.69,-1.64
O3,0.86,1.89,-1.49
C4,0.71,-0.18,-0.46
C5,-0.55,0.25,0.24
Br6,-2.09,-0.04,-0.92
C7,-0.79,-0.57,1.49
F8,0.29,-0.36,2.35
H9,1.56,-0.06,0.21
H10,0.66,-1.20,-0.84
H11,-0.53,1.31,0.45
H12,-0.85,-1.63,1.27
H13,-1.69,-0.24,1.99

Bonds of each atom but hydrogen, with their lengths:
O1: N2 1.22
N2: O1 1.22, O3 1.22, C4 1.50
O3: N2 1.22
C4: N2 1.50, C5 1.50, H9 1.09, H10 1.09
C5: C4 1.50, Br6 1.95, C7 1.51, H11 1.08
Br6: C5 1.95
C7: C5 1.51, F8 1.40, H12 1.08, H13 1.08
F8: C7 1.40

Double bond: O1=N2

C5 [C@@H]: H11, Br6, C7 clockwise seen from C4

SMILES: O=[N+]([O-])C[C@@H](Br)CF